# Calculated geometry of CS[C@H]1CNC[C@H](Nc2nccnn2)C1, C9H15N5S (gas phase, Å, at the energy minimum)

30
CS[C@H]1CNC[C@H](Nc2nccnn2)C1
C 1.748 -3.417 -1.429
S 2.259 -1.690 -1.405
C 1.138 -1.044 -0.144
C 1.516 -1.503 1.259
N 0.589 -0.907 2.217
C 0.740 0.542 2.247
C 0.306 1.095 0.898
N -1.104 0.798 0.735
C -1.875 1.365 -0.216
N -1.385 2.419 -0.893
C -2.228 2.937 -1.772
C -3.497 2.409 -1.964
N -3.910 1.348 -1.268
N -3.098 0.810 -0.383
C 1.159 0.480 -0.218
H 0.688 -3.499 -1.658
H 2.317 -3.900 -2.219
H 1.966 -3.917 -0.488
H 0.133 -1.404 -0.378
H 2.559 -1.207 1.446
H 1.453 -2.587 1.339
H 0.735 -1.297 3.137
H 1.779 0.851 2.431
H 0.111 0.953 3.035
H 0.427 2.177 0.883
H -1.437 -0.071 1.120
H -1.882 3.790 -2.343
H -4.195 2.817 -2.679
H 0.800 0.823 -1.188
H 2.189 0.832 -0.105

Rotational constants (GHz): 0.888, 0.304, 0.265